**Enthalpies of homolysis (calculated, isolated molecules, 298.15 K, some bonds left out, ±2 kJ/mol)**

**CCc1cccc2ccc(C(N)=O)cc12**

| bond | radicals formed | enthalpy of homolysis (kJ/mol) |
| --- | --- | --- |
| C-C | [CH3] + [CH2]c1cccc2ccc(C(N)=O)cc12 | 319 |
| C-C | [CH2]C + NC(=O)c1ccc2ccc[c]c2c1 | 428 |
| C-C | CCc1cccc2cc[c]cc12 + N[C]=O | 422 |
| C-N | CCc1cccc2ccc([C]=O)cc12 + [NH2] | 408 |
| C-H | [CH2]Cc1cccc2ccc(C(N)=O)cc12 + [H] | 423 |
| C-H | C[CH]c1cccc2ccc(C(N)=O)cc12 + [H] | 362 |
| C-H | CCc1[c]ccc2ccc(C(N)=O)cc12 + [H] | 471 |
| C-H | CCc1c[c]cc2ccc(C(N)=O)cc12 + [H] | 471 |
| C-H | CCc1cc[c]c2ccc(C(N)=O)cc12 + [H] | 474 |
| C-H | CCc1cccc2[c]cc(C(N)=O)cc12 + [H] | 473 |
| C-H | CCc1cccc2c[c]c(C(N)=O)cc12 + [H] | 464 |
| N-H | CCc1cccc2ccc(C([NH])=O)cc12 + [H] | 460 |
| C-H | CCc1cccc2ccc(C(N)=O)[c]c12 + [H] | 460 |

**CC(C)(C)CNC(=O)C(N)C(N)=O**

| bond | radicals formed | enthalpy of homolysis (kJ/mol) |
| --- | --- | --- |
| C-C | [CH3] + C[C](C)CNC(=O)C(N)C(N)=O | 372 |
| C-C | C[C](C)C + [CH2]NC(=O)C(N)C(N)=O | 341 |
| C-N | [CH2]C(C)(C)C + [NH]C(=O)C(N)C(N)=O | 421 |
| C-N | CC(C)(C)C[NH] + NC(=O)C(N)[C]=O | 441 |
| C-C | CC(C)(C)CN[C]=O + N[CH]C(N)=O | 322 |
| C-N | CC(C)(C)CNC(=O)[CH]C(N)=O + [NH2] | 354 |
| C-C | CC(C)(C)CNC(=O)[CH]N + N[C]=O | 334 |
| C-N | CC(C)(C)CNC(=O)C(N)[C]=O + [NH2] | 446 |
| C-H | [CH2]C(C)(C)CNC(=O)C(N)C(N)=O + [H] | 429 |
| C-H | CC(C)(C)[CH]NC(=O)C(N)C(N)=O + [H] | 395 |
| N-H | CC(C)(C)C[N]C(=O)C(N)C(N)=O + [H] | 464 |
| C-H | CC(C)(C)CNC(=O)[C](N)C(N)=O + [H] | 334 |
| N-H | CC(C)(C)CNC(=O)C([NH])C(N)=O + [H] | 424 |
| N-H | CC(C)(C)CNC(=O)C(N)C([NH])=O + [H] | 478 |

**CC(=O)OC1COC(C(C)(C)C)C1**

| bond | radicals formed | enthalpy of homolysis (kJ/mol) |
| --- | --- | --- |
| C-C | [CH3] + CC(C)(C)C1CC(O[C]=O)CO1 | 395 |
| C-O | C[C]=O + CC(C)(C)C1CC([O])CO1 | 419 |
| C-O | CC([O])=O + CC(C)(C)C1C[CH]CO1 | 372 |
| C-C | CC(=O)OC1C[CH]OC1 + C[C](C)C | 349 |
| C-C | C[C](C)C1CC(OC(C)=O)CO1 + [CH3] | 367 |
| C-H | [CH2]C(=O)OC1COC(C(C)(C)C)C1 + [H] | 412 |
| C-H | CC(=O)O[C]1COC(C(C)(C)C)C1 + [H] | 416 |
| C-H | CC(=O)OC1[CH]OC(C(C)(C)C)C1 + [H] | 387 |
| C-H | CC(=O)OC1CO[C](C(C)(C)C)C1 + [H] | 390 |
| C-H | [CH2]C(C)(C)C1CC(OC(C)=O)CO1 + [H] | 426 |
| C-H | CC(=O)OC1[CH]C(C(C)(C)C)OC1 + [H] | 413 |

**CC(C)(C)CC(O)CN**

| bond | radicals formed | enthalpy of homolysis (kJ/mol) |
| --- | --- | --- |
| C-C | [CH3] + C[C](C)CC(O)CN | 359 |
| C-C | C[C](C)C + [CH2]C(O)CN | 360 |
| C-C | [CH2]C(C)(C)C + NC[CH]O | 354 |
| C-O | CC(C)(C)C[CH]CN + [OH] | 407 |
| C-C | CC(C)(C)C[CH]O + [CH2]N | 339 |
| C-N | [CH2]C(O)CC(C)(C)C + [NH2] | 373 |
| C-H | [CH2]C(C)(C)CC(O)CN + [H] | 426 |
| C-H | CC(C)(C)[CH]C(O)CN + [H] | 418 |
| C-H | CC(C)(C)C[C](O)CN + [H] | 384 |
| O-H | CC(C)(C)CC([O])CN + [H] | 446 |
| C-H | CC(C)(C)CC(O)[CH]N + [H] | 394 |
| N-H | CC(C)(C)CC(O)C[NH] + [H] | 420 |

**CO[SiH2]O**

| bond | radicals formed | enthalpy of homolysis (kJ/mol) |
| --- | --- | --- |
| C-O | [CH3] + [O][SiH2]O | 393 |
| O-Si | C[O] + O[SiH2] | 504 |
| O-Si | CO[SiH2] + [OH] | 555 |
| C-H | [CH2]O[SiH2]O + [H] | 406 |
| Si-H | CO[SiH]O + [H] | 401 |
| O-H | CO[SiH2][O] + [H] | 500 |

**CS(=O)CO[SiH2]c1ccncc1**

| bond | radicals formed | enthalpy of homolysis (kJ/mol) |
| --- | --- | --- |
| C-S | [CH3] + O=[S]CO[SiH2]c1ccncc1 | 239 |
| C-S | C[S]=O + [CH2]O[SiH2]c1ccncc1 | 223 |
| C-O | [CH2]S(C)=O + [O][SiH2]c1ccncc1 | 409 |
| C-Si | CS(=O)CO[SiH2] + [c]1ccncc1 | 419 |
| C-H | [CH2]S(=O)CO[SiH2]c1ccncc1 + [H] | 428 |
| C-H | CS(=O)[CH]O[SiH2]c1ccncc1 + [H] | 397 |
| Si-H | CS(=O)CO[SiH]c1ccncc1 + [H] | 394 |
| C-H | CS(=O)CO[SiH2]c1[c]cncc1 + [H] | 467 |
| C-H | CS(=O)CO[SiH2]c1c[c]ncc1 + [H] | 447 |

**C=C(C)Cc1cccc(CCO)c1**

| bond | radicals formed | enthalpy of homolysis (kJ/mol) |
| --- | --- | --- |
| C-C | C=[C]Cc1cccc(CCO)c1 + [CH3] | 418 |
| C-C | C=[C]C + [CH2]c1cccc(CCO)c1 | 364 |
| C-C | [CH2]C(=C)C + OCCc1c[c]ccc1 | 378 |
| C-C | C=C(C)Cc1c[c]ccc1 + [CH2]CO | 436 |
| C-C | [CH2]c1cccc(CC(=C)C)c1 + [CH2]O | 316 |
| C-O | [CH2]Cc1cccc(CC(=C)C)c1 + [OH] | 401 |
| C-H | [CH]=C(C)Cc1cccc(CCO)c1 + [H] | 469 |
| C-H | [CH2]C(=C)Cc1cccc(CCO)c1 + [H] | 373 |
| C-H | C=C(C)[CH]c1cccc(CCO)c1 + [H] | 346 |
| C-H | C=C(C)Cc1[c]ccc(CCO)c1 + [H] | 473 |
| C-H | C=C(C)Cc1c[c]cc(CCO)c1 + [H] | 471 |
| C-H | C=C(C)Cc1cc[c]c(CCO)c1 + [H] | 472 |
| C-H | C=C(C)Cc1cccc([CH]CO)c1 + [H] | 376 |
| C-H | C=C(C)Cc1cccc(C[CH]O)c1 + [H] | 399 |
| O-H | C=C(C)Cc1cccc(CC[O])c1 + [H] | 443 |
| C-H | C=C(C)Cc1[c]c(CCO)ccc1 + [H] | 471 |

**C=C(C)c1ccc(S(C)=O)s1**

| bond | radicals formed | enthalpy of homolysis (kJ/mol) |
| --- | --- | --- |
| C-C | C=[C]c1ccc(S(C)=O)s1 + [CH3] | 388 |
| C-C | C=[C]C + CS(=O)c1cc[c]s1 | 499 |
| C-S | C=C(C)c1cc[c]s1 + C[S]=O | 287 |
| C-S | C=C(C)c1ccc([S]=O)s1 + [CH3] | 211 |
| C-H | [CH]=C(C)c1ccc(S(C)=O)s1 + [H] | 470 |
| C-H | [CH2]C(=C)c1ccc(S(C)=O)s1 + [H] | 376 |
| C-H | C=C(C)c1[c]cc(S(C)=O)s1 + [H] | 481 |
| C-H | C=C(C)c1c[c]c(S(C)=O)s1 + [H] | 486 |
| C-H | [CH2]S(=O)c1ccc(C(=C)C)s1 + [H] | 432 |